Bond strengths (computed, gas phase, 298.15 K, ±0.5 kcal/mol)

C=CC1CCN(C)C1

bond  radicals formed                         bond dissociation enthalpy (kcal/mol)
C-N   C=CC1CC[N]C1 + methyl radical, [CH3]    77.1
C-H   C=C[C]1CCN(C)C1 + hydrogen atom, [H]    82.2
C-H   C=CC1[CH]N(C)CC1 + hydrogen atom, [H]   91.0
C-H   C=CC1C[CH]N(C)C1 + hydrogen atom, [H]   91.7
C-H   [CH2]N1CCC(C=C)C1 + hydrogen atom, [H]  92.2
C-H   C=CC1[CH]CN(C)C1 + hydrogen atom, [H]   97.8
C-C   vinyl radical, [CH]=C + CN1C[CH]CC1     98.3
C-H   C=[C]C1CCN(C)C1 + hydrogen atom, [H]    108.1
C-H   [CH]=CC1CCN(C)C1 + hydrogen atom, [H]   111.3

C=CC1CCN(C2CC2)C1

bond  radicals formed                            bond dissociation enthalpy (kcal/mol)
C-H   C=C[C]1CCN(C2CC2)C1 + hydrogen atom, [H]   82.1
C-N   C=CC1CC[N]C1 + [CH]1CC1                    88.2
C-H   C=CC1[CH]N(C2CC2)CC1 + hydrogen atom, [H]  90.7
C-H   C=CC1C[CH]N(C2CC2)C1 + hydrogen atom, [H]  91.0
C-H   C=CC1[CH]CN(C2CC2)C1 + hydrogen atom, [H]  97.7
C-C   vinyl radical, [CH]=C + [CH]1CCN(C2CC2)C1  98.3
C-H   C=CC1CCN([C]2CC2)C1 + hydrogen atom, [H]   99.2
C-H   C=[C]C1CCN(C2CC2)C1 + hydrogen atom, [H]   108.0
C-H   C=CC1CCN(C2[CH]C2)C1 + hydrogen atom, [H]  110.0
C-H   [CH]=CC1CCN(C2CC2)C1 + hydrogen atom, [H]  111.3

C=CC1CCN(C=C)C1

bond  radicals formed                          bond dissociation enthalpy (kcal/mol)
C-H   C=C[C]1CCN(C=C)C1 + hydrogen atom, [H]   82.4
C-H   C=CC1[CH]N(C=C)CC1 + hydrogen atom, [H]  88.6
C-H   C=CC1C[CH]N(C=C)C1 + hydrogen atom, [H]  88.9
C-N   C=CC1CC[N]C1 + vinyl radical, [CH]=C     94.6
C-H   C=CC1[CH]CN(C=C)C1 + hydrogen atom, [H]  98.0
C-C   vinyl radical, [CH]=C + C=CN1C[CH]CC1    98.4
C-H   C=[C]N1CCC(C=C)C1 + hydrogen atom, [H]   106.3
C-H   C=[C]C1CCN(C=C)C1 + hydrogen atom, [H]   108.4
C-H   [CH]=CC1CCN(C=C)C1 + hydrogen atom, [H]  111.3
C-H   [CH]=CN1CCC(C=C)C1 + hydrogen atom, [H]  113.1

C=CC1CCN(C=O)C1

bond  radicals formed                          bond dissociation enthalpy (kcal/mol)
C-H   C=C[C]1CCN(C=O)C1 + hydrogen atom, [H]   84.0
C-H   C=CC1C[CH]N(C=O)C1 + hydrogen atom, [H]  91.4
C-H   C=CC1[CH]N(C=O)CC1 + hydrogen atom, [H]  91.6
C-N   C=CC1CC[N]C1 + formyl radical, [CH]=O    91.8
C-H   C=CC1CCN([C]=O)C1 + hydrogen atom, [H]   93.8
C-H   C=CC1[CH]CN(C=O)C1 + hydrogen atom, [H]  99.4
C-C   vinyl radical, [CH]=C + O=CN1C[CH]CC1    99.4
C-H   C=[C]C1CCN(C=O)C1 + hydrogen atom, [H]   108.5
C-H   [CH]=CC1CCN(C=O)C1 + hydrogen atom, [H]  111.4

C=CC1CCN(CN)C1

bond  radicals formed                           bond dissociation enthalpy (kcal/mol)
C-N   C=CC1CC[N]C1 + [CH2]N                     73.4
C-N   [CH2]N1CCC(C=C)C1 + amino radical, [NH2]  80.1
C-H   C=C[C]1CCN(CN)C1 + hydrogen atom, [H]     82.1
C-H   C=CC1[CH]N(CN)CC1 + hydrogen atom, [H]    90.8
C-H   C=CC1C[CH]N(CN)C1 + hydrogen atom, [H]    91.2
C-H   C=CC1CCN([CH]N)C1 + hydrogen atom, [H]    92.3
C-H   C=CC1[CH]CN(CN)C1 + hydrogen atom, [H]    97.7
C-C   vinyl radical, [CH]=C + NCN1C[CH]CC1      98.2
N-H   C=CC1CCN(C[NH])C1 + hydrogen atom, [H]    101.3
C-H   C=[C]C1CCN(CN)C1 + hydrogen atom, [H]     108.1
C-H   [CH]=CC1CCN(CN)C1 + hydrogen atom, [H]    111.7

C=CC1CCN(Cc2ccccc2)C1

bond  radicals formed                                 bond dissociation enthalpy (kcal/mol)
C-N   C=CC1CC[N]C1 + benzyl radical, [CH2]c1ccccc1    66.3
C-H   C=C[C]1CCN(Cc2ccccc2)C1 + hydrogen atom, [H]    82.1
C-H   C=CC1CCN([CH]c2ccccc2)C1 + hydrogen atom, [H]   82.3
C-H   C=CC1[CH]N(Cc2ccccc2)CC1 + hydrogen atom, [H]   90.4
C-H   C=CC1C[CH]N(Cc2ccccc2)C1 + hydrogen atom, [H]   91.2
C-C   [CH2]N1CCC(C=C)C1 + phenyl radical, [c]1ccccc1  94.9
C-H   C=CC1[CH]CN(Cc2ccccc2)C1 + hydrogen atom, [H]   97.8
C-C   vinyl radical, [CH]=C + [CH]1CCN(Cc2ccccc2)C1   98.3
C-H   C=[C]C1CCN(Cc2ccccc2)C1 + hydrogen atom, [H]    108.0
C-H   [CH]=CC1CCN(Cc2ccccc2)C1 + hydrogen atom, [H]   111.3
C-H   C=CC1CCN(Cc2c[c]ccc2)C1 + hydrogen atom, [H]    112.3
C-H   C=CC1CCN(Cc2cc[c]cc2)C1 + hydrogen atom, [H]    112.7
C-H   C=CC1CCN(Cc2[c]cccc2)C1 + hydrogen atom, [H]    113.3